Reaction enthalpies from bond strengths, computed (isolated molecules, 298.15 K, bond dissociation enthalpies in kcal/mol, machine-learned potential, ±0.5 kcal/mol)

COCC=CCC#N + hydrogen peroxide (OO) → water (O) + COC(O)C=CCC#N: ΔH -71.4 kcal/mol
  broken: H-C in COCC=CCC#N 81.0, O-O in hydrogen peroxide (OO) 50.1
  formed: H-O in water (O) 118.6, C-O in COC(O)C=CCC#N 83.9